## Acidities of c1ccc(CNc2cncnc2)cc1, calculated (isolated molecules, 298.15 K, ±0.03 eV)

ion formed: atom, deprotonation enthalpy (eV)
- c1ccc(C[N-]c2cncnc2)cc1: N, 15.219